Distorted molecules: calculated positions (Å) and forces (eV/Å, ±0.009); atoms in the order of the SMILES, hydrogens last

## [SiH3]OCC1CCC1

Energy above the relaxed shape: 0.228 eV

atom  x (Å)   y (Å)   z (Å)   Fx (eV/Å)  Fy (eV/Å)  Fz (eV/Å)
Si1   -0.897  -1.491  -2.558  0.034      0.190      0.634
O2    -0.311  -0.760  -1.193  0.000      -0.421     -0.564
C3    -1.107  0.098   -0.406  -0.690     -0.673     0.223
C4    -0.337  0.641   0.727   1.294      0.396      1.298
C5    1.048   1.339   0.458   -0.780     -0.071     0.258
C6    1.593   0.688   1.752   -0.957     0.042      -0.308
C7    0.462   -0.371  1.638   -1.790     1.888      2.376
H8    0.207   -2.274  -3.143  -0.079     0.075      0.067
H9    -2.024  -2.378  -2.162  0.101      0.095      -0.199
H10   -1.375  -0.468  -3.519  -0.007     -0.112     0.042
H11   -1.484  0.903   -0.996  -0.310     0.730      -0.687
H12   -1.989  -0.414  0.019   0.210      -0.209     -0.315
H13   -1.015  1.303   1.330   0.675      -0.600     -0.394
H14   1.488   0.896   -0.433  0.103      0.132      -0.017
H15   1.018   2.427   0.403   0.211      -0.065     -0.116
H16   2.587   0.306   1.741   0.797      -0.170     -0.040
H17   1.464   1.348   2.609   -0.053     -0.097     -0.013
H18   -0.072  -0.656  2.612   0.840      0.193      -1.366
H19   0.768   -1.219  1.114   0.397      -1.326     -0.882

## N#C[C@@H](CC(N)=O)C(N)=O

Energy above the relaxed shape: 2.193 eV

atom  x (Å)   y (Å)   z (Å)   Fx (eV/Å)  Fy (eV/Å)  Fz (eV/Å)
N1    -0.874  1.680   -2.336  0.258      0.051      1.235
C2    -0.663  1.459   -1.207  -0.744     -0.677     -1.863
C3    -0.396  1.015   0.132   0.128      2.750      3.564
C4    -1.076  -0.282  0.672   8.221      1.711      -2.394
C5    -0.328  -1.339  -0.106  -4.392     -5.429     0.921
N6    -0.963  -2.649  0.138   -1.527     3.867      2.650
O7    0.497   -1.330  -0.955  1.686      1.607      -0.741
C8    1.175   1.026   0.451   -3.422     0.492      2.345
N9    1.886   1.605   -0.440  5.443      0.645      -5.715
O10   1.582   0.908   1.581   -0.311     -1.429     1.029
H11   -0.770  1.954   0.847   0.932      -2.307     -1.684
H12   -2.021  -0.206  0.538   -6.229     -0.276     -0.728
H13   -0.716  -0.386  1.640   0.070      -0.013     2.073
H14   -1.561  -2.805  1.008   1.471      0.294      -1.918
H15   -0.497  -3.400  -0.237  1.169      -1.998     -0.801
H16   1.699   1.515   -1.475  -0.327     0.104      1.832
H17   2.949   1.469   -0.316  -2.427     0.607      0.193